## Conformers, computed (gas phase, atoms numbered as in the SMILES, hydrogens last, from a machine-learned potential, ±0.1 kcal/mol)

### C=CN[C@H]1C[C@H](N)CC[C@H]2CCN[C@@H](CC)[C@@H]21

conformer,shape,energy above the lowest (kcal/mol)
1,C1-C2-N3-C4 12°; C2-N3-C4-C5 70°; C5-C6-N7-H26 179°; N13-C14-C15-C16 -63°; C9 on C10 equatorial; C15 on C14 equatorial; C4 on C17 equatorial,0.00
2,C1-C2-N3-C4 13°; C2-N3-C4-C5 70°; C5-C6-N7-H26 52°; N13-C14-C15-C16 -63°; C9 on C10 equatorial; C15 on C14 equatorial; C4 on C17 equatorial,1.85
3,C1-C2-N3-C4 151°; C2-N3-C4-C5 -75°; C5-C6-N7-H26 65°; N13-C14-C15-C16 -65°; C9 on C10 equatorial; C15 on C14 equatorial; C4 on C17 equatorial,3.36
4,C1-C2-N3-C4 153°; C2-N3-C4-C5 -74°; C5-C6-N7-H26 -178°; N13-C14-C15-C16 64°; C9 on C10 equatorial; C15 on C14 equatorial; C4 on C17 equatorial,3.45
5,C1-C2-N3-C4 -144°; C2-N3-C4-C5 62°; C5-C6-N7-H26 -57°; N13-C14-C15-C16 -63°; C9 on C10 equatorial; C15 on C14 equatorial; C4 on C17 equatorial,3.55

### C=CN[C@H]1C[C@H](N)CC[C@@H]2CCN[C@H](CC)[C@H]21

conformer,shape,energy above the lowest (kcal/mol)
1,C1-C2-N3-C4 -14°; C2-N3-C4-C5 83°; C5-C6-N7-H26 176°; N13-C14-C15-C16 -69°; C9 on C10 equatorial; C15 on C14 equatorial; C4 on C17 equatorial,0.00
2,C1-C2-N3-C4 -147°; C2-N3-C4-C5 62°; C5-C6-N7-H26 176°; N13-C14-C15-C16 54°; C9 on C10 equatorial; C15 on C14 equatorial; C4 on C17 equatorial,0.96
3,C1-C2-N3-C4 147°; C2-N3-C4-C5 66°; C5-C6-N7-H26 176°; N13-C14-C15-C16 56°; C9 on C10 equatorial; C15 on C14 equatorial; C4 on C17 equatorial,1.51
4,C1-C2-N3-C4 -147°; C2-N3-C4-C5 71°; C5-C6-N7-H26 64°; N13-C14-C15-C16 57°; C9 on C10 equatorial; C15 on C14 equatorial; C4 on C17 equatorial,2.75
5,C1-C2-N3-C4 153°; C2-N3-C4-C5 76°; C5-C6-N7-H26 62°; N13-C14-C15-C16 57°; hydrogen bond N3-H···N13 2.16 Å,2.87

### C=CN[C@H]1C[C@H](N)CC[C@@H]2CCN[C@@H](CC)[C@H]21

conformer,shape,energy above the lowest (kcal/mol)
1,C1-C2-N3-C4 -13°; C2-N3-C4-C5 82°; C5-C6-N7-H26 177°; N13-C14-C15-C16 -175°; hydrogen bond N3-H···N13 2.10 Å,0.00
2,C1-C2-N3-C4 150°; C2-N3-C4-C5 77°; C5-C6-N7-H26 179°; N13-C14-C15-C16 -175°; hydrogen bond N3-H···N13 2.11 Å,1.70
3,C1-C2-N3-C4 148°; C2-N3-C4-C5 75°; C5-C6-N7-H26 -61°; N13-C14-C15-C16 -71°; hydrogen bond N3-H···N13 2.11 Å,2.72
4,C1-C2-N3-C4 12°; C2-N3-C4-C5 150°; C5-C6-N7-H26 175°; N13-C14-C15-C16 -54°; C9 on C10 equatorial; C15 on C14 axial; C4 on C17 equatorial,4.22
5,C1-C2-N3-C4 -143°; C2-N3-C4-C5 75°; C5-C6-N7-H26 -175°; N13-C14-C15-C16 -68°,4.34

### C=CN[C@H]1C[C@@H](N)CC[C@H]2CCN[C@H](CC)[C@H]21

conformer,shape,energy above the lowest (kcal/mol)
1,C1-C2-N3-C4 147°; C2-N3-C4-C5 62°; C5-C6-N7-H26 64°; N13-C14-C15-C16 53°; C9 on C10 equatorial; C15 on C14 axial; C4 on C17 axial; hydrogen bond N3-H···N13 2.11 Å,0.00
2,C1-C2-N3-C4 147°; C2-N3-C4-C5 61°; C5-C6-N7-H26 177°; N13-C14-C15-C16 162°; C9 on C10 equatorial; C15 on C14 axial; C4 on C17 axial; hydrogen bond N3-H···N13 2.11 Å,0.16
3,C1-C2-N3-C4 -11°; C2-N3-C4-C5 166°; C5-C6-N7-H26 -175°; N13-C14-C15-C16 58°; C9 on C10 axial; C15 on C14 equatorial; C4 on C17 equatorial,0.93
4,C1-C2-N3-C4 -156°; C2-N3-C4-C5 159°; C5-C6-N7-H26 -52°; N13-C14-C15-C16 -61°; C9 on C10 axial; C15 on C14 equatorial; C4 on C17 equatorial,1.52
5,C1-C2-N3-C4 -13°; C2-N3-C4-C5 83°; C5-C6-N7-H26 61°; N13-C14-C15-C16 63°; C9 on C10 axial; C15 on C14 equatorial; C4 on C17 equatorial,1.60

### CN[C@H](Sc1ccccc1)N(C)c1cnnnc1

conformer,shape,energy above the lowest (kcal/mol)
1,C1-N2-C3-S4 -160°; N2-C3-S4-C5 -85°; C3-S4-C5-C6 -95°; N2-C3-N11-C12 32°; C3-N11-C13-C14 -177°,0.00
2,C1-N2-C3-S4 -175°; N2-C3-S4-C5 -177°; C3-S4-C5-C6 85°; N2-C3-N11-C12 49°; C3-N11-C13-C14 -13°,0.49
3,C1-N2-C3-S4 -168°; N2-C3-S4-C5 -178°; C3-S4-C5-C6 -78°; N2-C3-N11-C12 -134°; C3-N11-C13-C14 -18°,0.87
4,C1-N2-C3-S4 -165°; N2-C3-S4-C5 -69°; C3-S4-C5-C6 -94°; N2-C3-N11-C12 -157°; C3-N11-C13-C14 154°,1.59
5,C1-N2-C3-S4 -69°; N2-C3-S4-C5 -71°; C3-S4-C5-C6 -89°; N2-C3-N11-C12 24°; C3-N11-C13-C14 170°,1.75

### COc1ccc([C@](N)(O)C[S@](C)=O)cc1

conformer,shape,energy above the lowest (kcal/mol)
1,C1-O2-C3-C4 -180°; C5-C6-C7-N8 -41°; C6-C7-N8-H21 -167°; C6-C7-O9-H23 -177°; C6-C7-C10-S11 -177°; hydrogen bond N8-H···O13 2.27 Å; hydrogen bond O9-H···O13 1.95 Å,0.00
2,C1-O2-C3-C4 180°; C5-C6-C7-N8 -47°; C6-C7-N8-H21 -171°; C6-C7-O9-H23 -81°; C6-C7-C10-S11 57°; hydrogen bond O9-H···O13 1.86 Å,0.03
3,C1-O2-C3-C4 2°; C5-C6-C7-N8 -39°; C6-C7-N8-H21 -168°; C6-C7-O9-H23 -178°; C6-C7-C10-S11 -177°; hydrogen bond N8-H···O13 2.26 Å; hydrogen bond O9-H···O13 1.95 Å,0.19